**Computed bond lengths and angles of C=C(/C=C/OCC)c1nnc(SCS(C)(=O)=O)o1 (isolated molecules, atoms numbered as in the SMILES, hydrogens last)**

bond,length (Å)
C1=C2,1.348
C2-C3,1.455
C3=C4,1.341
C4-O5,1.350
O5-C6,1.428
C6-C7,1.507
C2-C8,1.462
C8:N9,1.292
N9:N10,1.401
N10:C11,1.291
C11-S12,1.735
S12-C13,1.798
C13-S14,1.790
S14-C15,1.761
S14=O16,1.432
S14=O17,1.432
C11:O18,1.348
O18:C8,1.372

angle,value (degrees)
C1-C2-C3,120.9
C1-C2-C8,118.1
C3-C2-C8,121.0
C2-C3-C4,126.9
C3-C4-O5,120.0
C4-O5-C6,114.3
O5-C6-C7,107.7
C2-C8-N9,130.1
C2-C8-O18,118.2
N9-C8-O18,111.8
C8-N9-N10,106.9
N9-N10-C11,105.3
N10-C11-S12,129.9
N10-C11-O18,113.7